Relaxed molecules, calculated positions (Å). Atoms in the order of the SMILES, hydrogens last

CO/C(C)=N/CS

Bonds of each atom but hydrogen, with their lengths:
C1: O2 1.427, H8 1.084, H9 1.087, H10 1.087
O2: C1 1.427, C3 1.345
C3: O2 1.345, C4 1.498, N5 1.271
C4: C3 1.498, H11 1.088, H12 1.090, H13 1.085
N5: C3 1.271, C6 1.442
C6: N5 1.442, S7 1.822, H14 1.086, H15 1.092
S7: C6 1.822, H16 1.338

C3=N5 E: O2 and C6 on opposite sides

atom,x (Å),y (Å),z (Å)
C1,0.905,-2.250,0.525
O2,1.072,-0.928,1.035
C3,0.261,0.006,0.508
C4,0.523,1.357,1.099
N5,-0.588,-0.310,-0.383
C6,-1.422,0.739,-0.916
S7,-0.636,1.650,-2.284
H8,1.627,-2.858,1.058
H9,-0.107,-2.604,0.705
H10,1.097,-2.270,-0.545
H11,0.706,2.079,0.306
H12,-0.340,1.693,1.673
H13,1.385,1.312,1.756
H14,-2.343,0.298,-1.286
H15,-1.684,1.512,-0.190
H16,-0.453,0.576,-3.060

O=C(CCl)Cc1ccc(Cl)cc1

Bonds of each atom but hydrogen, with their lengths:
O1: C2 1.209
C2: O1 1.209, C3 1.519, C5 1.514
C3: C2 1.519, Cl4 1.782, H13 1.088, H14 1.084
Cl4: C3 1.782
C5: C2 1.514, C6 1.510, H15 1.089, H16 1.088
C6: C5 1.510, C7 1.393, C12 1.395
C7: C6 1.393, C8 1.391, H17 1.081
C8: C7 1.391, C9 1.387, H18 1.080
C9: C8 1.387, Cl10 1.731, C11 1.389
Cl10: C9 1.731
C11: C9 1.389, C12 1.389, H19 1.079
C12: C6 1.395, C11 1.389, H20 1.084

atom,x (Å),y (Å),z (Å)
O1,-3.188,0.086,0.567
C2,-2.082,-0.268,0.902
C3,-1.743,-1.749,0.890
Cl4,-0.898,-2.261,2.373
C5,-0.984,0.714,1.250
C6,0.125,0.629,0.229
C7,1.344,0.026,0.532
C8,2.347,-0.075,-0.426
C9,2.120,0.428,-1.698
Cl10,3.362,0.306,-2.897
C11,0.912,1.031,-2.026
C12,-0.080,1.125,-1.059
H13,-1.082,-1.966,0.053
H14,-2.661,-2.320,0.805
H15,-0.594,0.486,2.241
H16,-1.433,1.705,1.262
H17,1.512,-0.370,1.524
H18,3.293,-0.539,-0.191
H19,0.756,1.419,-3.021
H20,-1.025,1.593,-1.308